Bonds broken and formed (calculated, gas phase, 298.15 K, bond dissociation enthalpies in kJ/mol, ±2 kJ/mol)

Brc1cc(Cc2ccccc2)ccn1 + C (methane) -> CCc1ccccc1 (ethylbenzene) + Brc1ccccn1 (2-bromopyridine)
Broken: C-C in Brc1cc(Cc2ccccc2)ccn1 381.8, C-H in C (methane) 438.0
Formed: C-C in CCc1ccccc1 (ethylbenzene) 324.2, C-H in Brc1ccccn1 (2-bromopyridine) 470.2
ΔH = 819.8 - 794.4 = 25.4 kJ/mol

C#Cc1cc(C(=O)O)ccn1 + N (ammonia) -> C#Cc1cc(C(N)=O)ccn1 + O (water)
Broken: C-O in C#Cc1cc(C(=O)O)ccn1 462.0, N-H in N (ammonia) 448.6
Formed: C-N in C#Cc1cc(C(N)=O)ccn1 417.0, O-H in O (water) 496.4
ΔH = 910.6 - 913.4 = -2.8 kJ/mol

C#Cc1cc(C(C)=O)ccn1 + N (ammonia) -> CC(N)=O (acetamide) + C#Cc1ccccn1 (2-ethynylpyridine)
Broken: C-C in C#Cc1cc(C(C)=O)ccn1 402.3, N-H in N (ammonia) 448.6
Formed: C-N in CC(N)=O (acetamide) 410.2, C-H in C#Cc1ccccn1 (2-ethynylpyridine) 469.8
ΔH = 850.9 - 880.0 = -29.1 kJ/mol